## Computed bond strengths (isolated molecules, 298.15 K, ±0.03 eV)

### CCCC(=O)Nc1cccc(-c2ccccc2)c1

bond,radicals formed,bond dissociation enthalpy (eV)
C-N,CCC[C]=O + [NH]c1cccc(-c2ccccc2)c1,3.630
C-C,ethyl radical ([CH2]C) + [CH2]C(=O)Nc1cccc(-c2ccccc2)c1,3.701
C-C,[CH2]CC + O=[C]Nc1cccc(-c2ccccc2)c1,3.802
C-C,methyl radical ([CH3]) + [CH2]CC(=O)Nc1cccc(-c2ccccc2)c1,3.881
C-H,CC[CH]C(=O)Nc1cccc(-c2ccccc2)c1 + hydrogen atom ([H]),4.062
N-H,CCCC(=O)[N]c1cccc(-c2ccccc2)c1 + hydrogen atom ([H]),4.171
C-H,C[CH]CC(=O)Nc1cccc(-c2ccccc2)c1 + hydrogen atom ([H]),4.314
C-H,[CH2]CCC(=O)Nc1cccc(-c2ccccc2)c1 + hydrogen atom ([H]),4.407
C-N,CCCC([NH])=O + [c]1cccc(-c2ccccc2)c1,4.782
C-H,CCCC(=O)Nc1cccc(-c2[c]cccc2)c1 + hydrogen atom ([H]),4.870
C-H,CCCC(=O)Nc1cccc(-c2c[c]ccc2)c1 + hydrogen atom ([H]),4.880
C-H,CCCC(=O)Nc1[c]c(-c2ccccc2)ccc1 + hydrogen atom ([H]),4.883
C-H,CCCC(=O)Nc1c[c]cc(-c2ccccc2)c1 + hydrogen atom ([H]),4.890
C-H,CCCC(=O)Nc1cccc(-c2cc[c]cc2)c1 + hydrogen atom ([H]),4.895
C-H,CCCC(=O)Nc1cc[c]c(-c2ccccc2)c1 + hydrogen atom ([H]),4.908
C-H,CCCC(=O)Nc1[c]ccc(-c2ccccc2)c1 + hydrogen atom ([H]),4.912
C-C,CCCC(=O)Nc1c[c]ccc1 + phenyl radical ([c]1ccccc1),5.121

### CCCC(=O)Nc1cccc(Br)c1

bond,radicals formed,bond dissociation enthalpy (eV)
C-Br,CCCC(=O)Nc1c[c]ccc1 + bromine atom ([Br]),3.554
C-N,CCC[C]=O + [NH]c1cccc(Br)c1,3.637
C-C,ethyl radical ([CH2]C) + [CH2]C(=O)Nc1cccc(Br)c1,3.706
C-C,[CH2]CC + O=[C]Nc1cccc(Br)c1,3.818
C-C,methyl radical ([CH3]) + [CH2]CC(=O)Nc1cccc(Br)c1,3.905
C-H,CC[CH]C(=O)Nc1cccc(Br)c1 + hydrogen atom ([H]),4.064
C-H,C[CH]CC(=O)Nc1cccc(Br)c1 + hydrogen atom ([H]),4.302
N-H,CCCC(=O)[N]c1cccc(Br)c1 + hydrogen atom ([H]),4.340
C-H,[CH2]CCC(=O)Nc1cccc(Br)c1 + hydrogen atom ([H]),4.412
C-N,CCCC([NH])=O + Brc1c[c]ccc1,4.774
C-H,CCCC(=O)Nc1c[c]cc(Br)c1 + hydrogen atom ([H]),4.887
C-H,CCCC(=O)Nc1[c]ccc(Br)c1 + hydrogen atom ([H]),4.930
C-H,CCCC(=O)Nc1[c]c(Br)ccc1 + hydrogen atom ([H]),4.956
C-H,CCCC(=O)Nc1cc[c]c(Br)c1 + hydrogen atom ([H]),4.978

### CCCC(=O)Nc1cccc(C#N)c1

bond,radicals formed,bond dissociation enthalpy (eV)
C-N,CCC[C]=O + N#Cc1cccc([NH])c1,3.676
C-C,ethyl radical ([CH2]C) + [CH2]C(=O)Nc1cccc(C#N)c1,3.708
C-C,[CH2]CC + N#Cc1cccc(N[C]=O)c1,3.839
C-C,methyl radical ([CH3]) + [CH2]CC(=O)Nc1cccc(C#N)c1,3.884
C-H,CC[CH]C(=O)Nc1cccc(C#N)c1 + hydrogen atom ([H]),4.062
N-H,CCCC(=O)[N]c1cccc(C#N)c1 + hydrogen atom ([H]),4.265
C-H,C[CH]CC(=O)Nc1cccc(C#N)c1 + hydrogen atom ([H]),4.283
C-H,[CH2]CCC(=O)Nc1cccc(C#N)c1 + hydrogen atom ([H]),4.412
C-N,CCCC([NH])=O + N#Cc1c[c]ccc1,4.800
C-H,CCCC(=O)Nc1c[c]cc(C#N)c1 + hydrogen atom ([H]),4.912
C-H,CCCC(=O)Nc1[c]ccc(C#N)c1 + hydrogen atom ([H]),4.925
C-H,CCCC(=O)Nc1[c]c(C#N)ccc1 + hydrogen atom ([H]),4.978
C-H,CCCC(=O)Nc1cc[c]c(C#N)c1 + hydrogen atom ([H]),4.999
C-C,CCCC(=O)Nc1c[c]ccc1 + [C]#N,5.790